**Bond dissociation enthalpy by substituent (computed, isolated molecules, 298.15 K, from a machine-learned potential, ±0.02 eV)**

substituent  molecule             product                      bond dissociation enthalpy (eV)
2-furyl      O=C(Nc1ccco1)NC1CC1  O=C([N]c1ccco1)NC1CC1 + [H]  3.525
acetoxy      CC(=O)ONC(=O)NC1CC1  CC(=O)O[N]C(=O)NC1CC1 + [H]  4.023
isopropyl    CC(C)NC(=O)NC1CC1    CC(C)[N]C(=O)NC1CC1 + [H]    4.490
ethyl        CCNC(=O)NC1CC1       CC[N]C(=O)NC1CC1 + [H]       4.492
H            NC(=O)NC1CC1         [NH]C(=O)NC1CC1 + [H]        4.713
silyl        O=C(N[SiH3])NC1CC1   O=C([N][SiH3])NC1CC1 + [H]   4.829

substituent    molecule            product                      bond dissociation enthalpy (eV)
carboxy        CCC(=O)N(C)CC(=O)O  C[CH]C(=O)N(C)CC(=O)O + [H]  4.057
carbamoyl      CCC(=O)N(C)CC(N)=O  C[CH]C(=O)N(C)CC(N)=O + [H]  4.068
dimethylamino  CCC(=O)N(C)CN(C)C   C[CH]C(=O)N(C)CN(C)C + [H]   4.073
hydroxy        CCC(=O)N(C)CO       C[CH]C(=O)N(C)CO + [H]       4.076
methoxymethyl  CCC(=O)N(C)CCOC     C[CH]C(=O)N(C)CCOC + [H]     4.080
methyl         CCC(=O)N(C)CC       C[CH]C(=O)N(C)CC + [H]       4.084
ethyl          CCCN(C)C(=O)CC      C[CH]C(=O)N(C)CCC + [H]      4.085
bromo          CCC(=O)N(C)CBr      C[CH]C(=O)N(C)CBr + [H]      4.086
chloro         CCC(=O)N(C)CCl      C[CH]C(=O)N(C)CCl + [H]      4.088
formyl         CCC(=O)N(C)CC=O     C[CH]C(=O)N(C)CC=O + [H]     4.091
aminomethyl    CCC(=O)N(C)CCN      C[CH]C(=O)N(C)CCN + [H]      4.092
H              CCC(=O)N(C)C        C[CH]C(=O)N(C)C + [H]        4.095

substituent      molecule                product                         bond dissociation enthalpy (eV)
tert-butyl       CC(C)c1ccccc1C(C)(C)C   CC(C)c1[c]cccc1C(C)(C)C + [H]   4.801
isopropyl        CC(C)c1ccccc1C(C)C      CC(C)c1[c]cccc1C(C)C + [H]      4.809
amino            CC(C)c1ccccc1N          CC(C)c1[c]cccc1N + [H]          4.822
phenyl           CC(C)c1ccccc1-c1ccccc1  CC(C)c1[c]cccc1-c1ccccc1 + [H]  4.823
dimethylamino    CC(C)c1ccccc1N(C)C      CC(C)c1[c]cccc1N(C)C + [H]      4.829
bromo            CC(C)c1ccccc1Br         CC(C)c1[c]cccc1Br + [H]         4.832
methoxycarbonyl  COC(=O)c1ccccc1C(C)C    COC(=O)c1ccc[c]c1C(C)C + [H]    4.836
aminomethyl      CC(C)c1ccccc1CN         CC(C)c1[c]cccc1CN + [H]         4.837
hydroxy          CC(C)c1ccccc1O          CC(C)c1[c]cccc1O + [H]          4.851
acetoxy          CC(=O)Oc1ccccc1C(C)C    CC(=O)Oc1ccc[c]c1C(C)C + [H]    4.857
trifluoromethyl  CC(C)c1ccccc1C(F)(F)F   CC(C)c1[c]cccc1C(F)(F)F + [H]   4.864
cyano            CC(C)c1ccccc1C#N        CC(C)c1[c]cccc1C#N + [H]        4.879